## Acidities of NNc1cc2cncnc2cc1Sc1ccccc1 (computed, isolated molecules, 298.15 K, ±3 kJ/mol)

ion formed: atom, deprotonation enthalpy (kJ/mol)
N[N-]c1cc2cncnc2cc1Sc1ccccc1: N, 1437
[NH-]Nc1cc2cncnc2cc1Sc1ccccc1: N, 1513